## Conformers, calculated (gas phase, atoms numbered as in the SMILES, hydrogens last, machine-learned potential, ±0.4 kJ/mol)

### C#CCOCCC(F)(F)c1nnc(NC(C)=O)c(OCC)n1

| conformer | shape | ΔE (kJ/mol) |
| --- | --- | --- |
| 1 | C2-C3-O4-C5 65°; C3-O4-C5-C6 166°; O4-C5-C6-C7 -77°; C5-C6-C7-F8 176°; C6-C7-C10-N11 -107° | 0.0 |
| 2 | C2-C3-O4-C5 -68°; C3-O4-C5-C6 178°; O4-C5-C6-C7 -70°; C5-C6-C7-F8 -175°; C6-C7-C10-N11 66° | 2.3 |
| 3 | C2-C3-O4-C5 66°; C3-O4-C5-C6 176°; O4-C5-C6-C7 175°; C5-C6-C7-F8 -171°; C6-C7-C10-N11 9° | 5.4 |
| 4 | C2-C3-O4-C5 57°; C3-O4-C5-C6 93°; O4-C5-C6-C7 -74°; C5-C6-C7-F8 76°; C6-C7-C10-N11 -57° | 10.3 |
| 5 | C2-C3-O4-C5 -55°; C3-O4-C5-C6 -60°; O4-C5-C6-C7 -59°; C5-C6-C7-F8 70°; C6-C7-C10-N11 -93° | 19.2 |

### COC[C@H]1CC[C@H](C2CCC2)C1

| conformer | shape | ΔE (kJ/mol) |
| --- | --- | --- |
| 1 | C1-O2-C3-C4 -179°; O2-C3-C4-C5 64°; C6-C7-C8-C9 172° | 0.0 |
| 2 | C1-O2-C3-C4 178°; O2-C3-C4-C5 180°; C6-C7-C8-C9 67° | 0.1 |
| 3 | C1-O2-C3-C4 -180°; O2-C3-C4-C5 63°; C6-C7-C8-C9 176° | 1.7 |
| 4 | C1-O2-C3-C4 179°; O2-C3-C4-C5 180°; C6-C7-C8-C9 -70° | 1.8 |
| 5 | C1-O2-C3-C4 -179°; O2-C3-C4-C5 -60°; C6-C7-C8-C9 -66° | 3.2 |

### COC[C@H]1CC[C@@H](C2CCC2)C1

| conformer | shape | ΔE (kJ/mol) |
| --- | --- | --- |
| 1 | C1-O2-C3-C4 -179°; O2-C3-C4-C5 64°; C6-C7-C8-C9 -176° | 0.0 |
| 2 | C1-O2-C3-C4 180°; O2-C3-C4-C5 64°; C6-C7-C8-C9 -177° | 0.0 |
| 3 | C1-O2-C3-C4 180°; O2-C3-C4-C5 -180°; C6-C7-C8-C9 -176° | 0.4 |
| 4 | C1-O2-C3-C4 -180°; O2-C3-C4-C5 -58°; C6-C7-C8-C9 -176° | 1.4 |
| 5 | C1-O2-C3-C4 -178°; O2-C3-C4-C5 64°; C6-C7-C8-C9 -59° | 2.3 |

### C1C[C@H]2CC[C@@H](C1)C2

| conformer | shape | ΔE (kJ/mol) |
| --- | --- | --- |
| 1 | C4 on C3 axial; C5 on C6 axial | 0.0 |
| 2 | differs in other angles | 25.0 |

### OB(O)[C@H]1N[C@@H]1B(O)O

| conformer | shape | ΔE (kJ/mol) |
| --- | --- | --- |
| 1 | H10-O1-B2-O3 -175°; O1-B2-O3-H11 1°; O1-B2-C4-N5 -5°; N5-C6-B7-O8 -19°; C6-B7-O8-H15 -178°; hydrogen bond O1-H···N5 2.18 Å | 0.0 |
| 2 | H10-O1-B2-O3 -179°; O1-B2-O3-H11 -176°; O1-B2-C4-N5 178°; N5-C6-B7-O8 -22°; C6-B7-O8-H15 -179°; hydrogen bond O3-H···N5 2.20 Å | 9.6 |
| 3 | H10-O1-B2-O3 0°; O1-B2-O3-H11 -176°; O1-B2-C4-N5 176°; N5-C6-B7-O8 -35°; C6-B7-O8-H15 -5°; hydrogen bond O3-H···N5 2.21 Å | 10.8 |

### OB(O)[C@@H]1N[C@@H]1B(O)O

| conformer | shape | ΔE (kJ/mol) |
| --- | --- | --- |
| 1 | H10-O1-B2-O3 177°; O1-B2-O3-H11 0°; O1-B2-C4-N5 -5°; N5-C6-B7-O8 -176°; C6-B7-O8-H15 -180° | 0.0 |
| 2 | H10-O1-B2-O3 179°; O1-B2-O3-H11 -3°; O1-B2-C4-N5 -170°; N5-C6-B7-O8 155°; C6-B7-O8-H15 -179°; hydrogen bond O9-H···O3 2.08 Å | 8.3 |
| 3 | H10-O1-B2-O3 179°; O1-B2-O3-H11 -4°; O1-B2-C4-N5 -178°; N5-C6-B7-O8 166°; C6-B7-O8-H15 0° | 20.6 |
| 4 | H10-O1-B2-O3 178°; O1-B2-O3-H11 180°; O1-B2-C4-N5 -34°; N5-C6-B7-O8 -23°; C6-B7-O8-H15 -175° | 26.5 |